Calculated conformers (isolated molecules, atoms numbered as in the SMILES, hydrogens last, ±0.004 eV):

O=Cc1ccc2cccc(F)c2c1

{"conformer": "1", "shape": "O1-C2-C3-C4 0°", "relative_energy_ev": 0.000}
{"conformer": "2", "shape": "O1-C2-C3-C4 -180°", "relative_energy_ev": 0.053}

CCCO/C=C/Cl

{"conformer": "1", "shape": "C1-C2-C3-O4 64°; C2-C3-O4-C5 -180°; C3-O4-C5-C6 0°", "relative_energy_ev": 0.000}
{"conformer": "2", "shape": "C1-C2-C3-O4 180°; C2-C3-O4-C5 180°; C3-O4-C5-C6 0°", "relative_energy_ev": 0.005}
{"conformer": "3", "shape": "C1-C2-C3-O4 -59°; C2-C3-O4-C5 -80°; C3-O4-C5-C6 0°", "relative_energy_ev": 0.061}
{"conformer": "4", "shape": "C1-C2-C3-O4 -177°; C2-C3-O4-C5 -80°; C3-O4-C5-C6 0°", "relative_energy_ev": 0.065}
{"conformer": "5", "shape": "C1-C2-C3-O4 64°; C2-C3-O4-C5 179°; C3-O4-C5-C6 168°", "relative_energy_ev": 0.083}

CC(C)(C)CC(=O)SCC(F)F

{"conformer": "1", "shape": "C1-C2-C5-C6 -56°; C2-C5-C6-O7 -70°; C5-C6-S8-C9 -180°; C6-S8-C9-C10 80°; S8-C9-C10-F11 65°", "relative_energy_ev": 0.000}
{"conformer": "2", "shape": "C1-C2-C5-C6 174°; C2-C5-C6-O7 69°; C5-C6-S8-C9 178°; C6-S8-C9-C10 80°; S8-C9-C10-F11 -178°", "relative_energy_ev": 0.002}
{"conformer": "3", "shape": "C1-C2-C5-C6 66°; C2-C5-C6-O7 -71°; C5-C6-S8-C9 -174°; C6-S8-C9-C10 98°; S8-C9-C10-F11 177°", "relative_energy_ev": 0.044}